**Computed effects of one substituent (gas phase, 298.15 K, ±2 kJ/mol)**

Bond dissociation enthalpy

substituent: molecule, product, bond dissociation enthalpy (kJ/mol)
vinyl: C=Cc1nc(C#N)c[nH]1, C=Cc1nc(C#N)[c][nH]1 + [H], 508.4
amino: N#Cc1c[nH]c(N)n1, N#Cc1[c][nH]c(N)n1 + [H], 508.5
methoxycarbonyl: COC(=O)c1nc(C#N)c[nH]1, COC(=O)c1nc(C#N)[c][nH]1 + [H], 510.2
hydroxy: N#Cc1c[nH]c(O)n1, N#Cc1[c][nH]c(O)n1 + [H], 511.0
cyano: N#Cc1c[nH]c(C#N)n1, N#Cc1[c][nH]c(C#N)n1 + [H], 512.0

Proton affinity

substituent: molecule, product, proton affinity (kJ/mol)
4-(trifluoromethyl)phenyl: CS(=O)Cc1ccc(C(F)(F)F)cc1, CS(=[OH+])Cc1ccc(C(F)(F)F)cc1, 881.1
vinyl: C=CCS(C)=O, C=CCS(C)=[OH+], 893.2
dimethylphosphino: CP(C)CS(C)=O, CP(C)CS(C)=[OH+], 903.7
phenyl: CS(=O)Cc1ccccc1, CS(=[OH+])Cc1ccccc1, 907.5
trimethylsilyl: CS(=O)C[Si](C)(C)C, CS(=[OH+])C[Si](C)(C)C, 914.0

H: COC(=O)c1cccc(Br)c1, COC(=[OH+])c1cccc(Br)c1, 832.1
ethyl: CCCOC(=O)c1cccc(Br)c1, CCCOC(=[OH+])c1cccc(Br)c1, 845.3
methoxy: COCOC(=O)c1cccc(Br)c1, COCOC(=[OH+])c1cccc(Br)c1, 858.5
acetyl: CC(=O)COC(=O)c1cccc(Br)c1, CC(=O)COC(=[OH+])c1cccc(Br)c1, 860.5
hydroxymethyl: O=C(OCCO)c1cccc(Br)c1, OCCOC(=[OH+])c1cccc(Br)c1, 878.4